## Electron affinities of radicals, calculated (isolated molecules, 298.15 K, ±3 kJ/mol)

radical: anion, electron affinity (kJ/mol)
[CH2]C(=O)Nc1cccc2ccc([N+](=O)[O-])cc12: [CH2-]C(=O)Nc1cccc2ccc([N+](=O)[O-])cc12, 227
CC(=O)[N]c1cccc2ccc([N+](=O)[O-])cc12: CC(=O)[N-]c1cccc2ccc([N+](=O)[O-])cc12, 302